Proton affinities (computed, isolated molecules, 298.15 K, ±0.5 kcal/mol):

N#CCOC(=O)CC=O:

ion formed	atom	proton affinity (kcal/mol)
N#CCOC(=[OH+])CC=O	O	193.5
[NH+]#CCOC(=O)CC=O	N	187.2

CP(C)NCc1ncns1:

ion formed	atom	proton affinity (kcal/mol)
C[PH+](C)NCc1ncns1	P	231.1
CP(C)[NH2+]Cc1ncns1	N	219.2
CP(C)NCc1[nH+]cns1	N	217.7
CP(C)NCc1nc[nH+]s1	N	215.0